## Conformers (calculated, gas phase, atoms numbered as in the SMILES, hydrogens last, ±0.004 eV)

### FC(F)(F)[C@H]1C[C@@H]1CCl

| conformer | shape | energy above the lowest (eV) |
| --- | --- | --- |
| 1 | F1-C2-C5-C6 -35°; C6-C7-C8-Cl9 82° | 0.000 |
| 2 | F1-C2-C5-C6 -155°; C6-C7-C8-Cl9 -36° | 0.003 |

### C1CC(CSC[C@H]2CO2)C1

| conformer | shape | energy above the lowest (eV) |
| --- | --- | --- |
| 1 | C2-C3-C4-S5 68°; C3-C4-S5-C6 177°; C4-S5-C6-C7 66°; S5-C6-C7-C8 -153° | 0.000 |
| 2 | C2-C3-C4-S5 70°; C3-C4-S5-C6 66°; C4-S5-C6-C7 61°; S5-C6-C7-C8 -154° | 0.001 |
| 3 | C2-C3-C4-S5 -169°; C3-C4-S5-C6 -71°; C4-S5-C6-C7 -69°; S5-C6-C7-C8 99° | 0.019 |
| 4 | C2-C3-C4-S5 68°; C3-C4-S5-C6 92°; C4-S5-C6-C7 -69°; S5-C6-C7-C8 102° | 0.020 |
| 5 | C2-C3-C4-S5 73°; C3-C4-S5-C6 176°; C4-S5-C6-C7 66°; S5-C6-C7-C8 -153° | 0.032 |

### c1ccc(CSc2cccc3ccc4ncncc4c23)cc1

| conformer | shape | energy above the lowest (eV) |
| --- | --- | --- |
| 1 | C3-C4-C5-S6 -99°; C4-C5-S6-C7 61°; C5-S6-C7-C8 87° | 0.000 |
| 2 | C3-C4-C5-S6 104°; C4-C5-S6-C7 -50°; C5-S6-C7-C8 114° | 0.051 |
| 3 | C3-C4-C5-S6 -56°; C4-C5-S6-C7 -32°; C5-S6-C7-C8 123° | 0.058 |

### CC(C)(CO)c1ccccc1

| conformer | shape | energy above the lowest (eV) |
| --- | --- | --- |
| 1 | C1-C2-C4-O5 -63°; C2-C4-O5-H20 -61°; C1-C2-C6-C7 4° | 0.000 |
| 2 | C1-C2-C4-O5 61°; C2-C4-O5-H20 -75°; C1-C2-C6-C7 -175° | 0.065 |
| 3 | C1-C2-C4-O5 177°; C2-C4-O5-H20 171°; C1-C2-C6-C7 -126° | 0.092 |
| 4 | C1-C2-C4-O5 61°; C2-C4-O5-H20 -76°; C1-C2-C6-C7 -61° | 0.108 |

### C=Cc1cc2cc(C)c3cc(CN)cnc3c2c(Cl)n1

| conformer | shape | energy above the lowest (eV) |
| --- | --- | --- |
| 1 | C1-C2-C3-C4 179°; C10-C11-C12-N13 -32°; C11-C12-N13-H32 173° | 0.000 |
| 2 | C1-C2-C3-C4 180°; C10-C11-C12-N13 99°; C11-C12-N13-H32 -55° | 0.028 |
| 3 | C1-C2-C3-C4 -179°; C10-C11-C12-N13 -126°; C11-C12-N13-H32 66° | 0.028 |
| 4 | C1-C2-C3-C4 -4°; C10-C11-C12-N13 -128°; C11-C12-N13-H32 -176° | 0.085 |
| 5 | C1-C2-C3-C4 -2°; C10-C11-C12-N13 -93°; C11-C12-N13-H32 56° | 0.086 |

### CS[C@H]1N[C@H](NC(C)=O)[C@H]([C@](C)(C/C=N/O)COc2nnc[nH]2)S1

| conformer | shape | energy above the lowest (eV) |
| --- | --- | --- |
| 1 | C1-S2-C3-N4 72°; N4-C5-N6-C7 24°; C5-N6-C7-C8 179°; C5-C10-C11-C12 -175°; C10-C11-C13-C14 51°; hydrogen bond N4-H···O9 2.10 Å; hydrogen bond N6-H···N15 2.06 Å; hydrogen bond N23-H···O9 1.91 Å | 0.000 |
| 2 | C1-S2-C3-N4 178°; N4-C5-N6-C7 85°; C5-N6-C7-C8 11°; C5-C10-C11-C12 169°; C10-C11-C13-C14 55°; hydrogen bond N6-H···N20 2.01 Å | 0.201 |
| 3 | C1-S2-C3-N4 -71°; N4-C5-N6-C7 118°; C5-N6-C7-C8 -178°; C5-C10-C11-C12 55°; C10-C11-C13-C14 -160°; hydrogen bond N23-H···O16 2.20 Å | 0.240 |
| 4 | C1-S2-C3-N4 -56°; N4-C5-N6-C7 155°; C5-N6-C7-C8 -173°; C5-C10-C11-C12 72°; C10-C11-C13-C14 84°; hydrogen bond N4-H···N15 2.06 Å | 0.280 |
| 5 | C1-S2-C3-N4 -63°; N4-C5-N6-C7 154°; C5-N6-C7-C8 176°; C5-C10-C11-C12 67°; C10-C11-C13-C14 71° | 0.315 |